# Calculated reaction enthalpies from bond strengths (gas phase, 298.15 K, bond dissociation enthalpies in kJ/mol, ±2 kJ/mol)

CC(C)(C)CC(=O)N=[N+]=[N-] + hydrogen chloride, Cl → chloromethane, CCl + CC(C)CC(=O)N=[N+]=[N-]: ΔH 37.8 kJ/mol
  broken: C-C in CC(C)(C)CC(=O)N=[N+]=[N-] 361.9, Cl-H in hydrogen chloride, Cl 431.1
  formed: C-Cl in chloromethane, CCl 349.7, C-H in CC(C)CC(=O)N=[N+]=[N-] 405.5

CC(C)CNC(=O)OCBr + hydrogen peroxide, OO → O=C(NCO)OCBr + 2-propanol, CC(C)O: ΔH -231.4 kJ/mol
  broken: C-C in CC(C)CNC(=O)OCBr 348.2, O-O in hydrogen peroxide, OO 209.5
  formed: C-O in O=C(NCO)OCBr 390.2, C-O in 2-propanol, CC(C)O 398.9

CP(C)c1ncccc1F + chlorine, ClCl → CP(C)c1ncc(Cl)cc1F + hydrogen chloride, Cl: ΔH -117.0 kJ/mol
  broken: C-H in CP(C)c1ncccc1F 473.7, Cl-Cl in chlorine, ClCl 242.0
  formed: C-Cl in CP(C)c1ncc(Cl)cc1F 401.6, H-Cl in hydrogen chloride, Cl 431.1

CN(C)CSC[N+](=O)[O-] + methane, C → CCN(C)C + O=[N+]([O-])CS: ΔH 23.3 kJ/mol
  broken: C-S in CN(C)CSC[N+](=O)[O-] 293.7, C-H in methane, C 438.0
  formed: C-C in CCN(C)C 339.8, S-H in O=[N+]([O-])CS 368.6

NCc1ccc(Br)cn1 + hydrogen chloride, Cl → ClCc1ccc(Br)cn1 + ammonia, N: ΔH -4.7 kJ/mol
  broken: C-N in NCc1ccc(Br)cn1 312.3, Cl-H in hydrogen chloride, Cl 431.1
  formed: C-Cl in ClCc1ccc(Br)cn1 299.5, N-H in ammonia, N 448.6

O=[N+]([O-])c1cc2ccc(Br)cc2o1 + chlorine, ClCl → hydrogen chloride, Cl + O=[N+]([O-])c1cc2cc(Cl)c(Br)cc2o1: ΔH -108.2 kJ/mol
  broken: H-C in O=[N+]([O-])c1cc2ccc(Br)cc2o1 480.3, Cl-Cl in chlorine, ClCl 242.0
  formed: H-Cl in hydrogen chloride, Cl 431.1, C-Cl in O=[N+]([O-])c1cc2cc(Cl)c(Br)cc2o1 399.4